Relaxed molecules: computed positions (nm); atoms in the order of the SMILES, hydrogens last

N#CC/C=C/c1cccc(-c2ccc(N)cc2)c1:

N1: at (0.0209, -0.2291, 0.5330)
C2: at (0.0370, -0.1150, 0.5416)
C3: at (0.0568, 0.0295, 0.5500)
C4: at (0.0577, 0.0979, 0.4160)
C5: at (0.0433, 0.0356, 0.2987)
C6: at (0.0430, 0.0988, 0.1663)
C7: at (0.0724, 0.2339, 0.1456)
C8: at (0.0701, 0.2868, 0.0174)
C9: at (0.0388, 0.2064, -0.0917)
C10: at (0.0097, 0.0711, -0.0741)
C11: at (-0.0238, -0.0152, -0.1891)
C12: at (-0.1210, -0.1150, -0.1788)
C13: at (-0.1535, -0.1955, -0.2868)
C14: at (-0.0888, -0.1792, -0.4095)
N15: at (-0.1253, -0.2561, -0.5201)
C16: at (0.0087, -0.0798, -0.4208)
C17: at (0.0402, 0.0006, -0.3123)
C18: at (0.0128, 0.0192, 0.0556)
H19: at (-0.0223, 0.0710, 0.6129)
H20: at (0.1507, 0.0479, 0.6025)
H21: at (0.0706, 0.2053, 0.4207)
H22: at (0.0292, -0.0719, 0.2988)
H23: at (0.0976, 0.2979, 0.2290)
H24: at (0.0924, 0.3915, 0.0022)
H25: at (0.0349, 0.2495, -0.1908)
H26: at (-0.1740, -0.1284, -0.0854)
H27: at (-0.2303, -0.2710, -0.2767)
H28: at (-0.0535, -0.2647, -0.5901)
H29: at (-0.1650, -0.3456, -0.4971)
H30: at (0.0601, -0.0660, -0.5149)
H31: at (0.1176, 0.0754, -0.3229)
H32: at (-0.0070, -0.0861, 0.0711)

NC(=O)C(=O)Cc1ccccc1:

N1: at (-0.2546, -0.1682, 0.1778)
C2: at (-0.1251, -0.1323, 0.1772)
O3: at (-0.0686, -0.0679, 0.2635)
C4: at (-0.0501, -0.1828, 0.0526)
O5: at (-0.1062, -0.2563, -0.0255)
C6: at (0.0906, -0.1322, 0.0348)
C7: at (0.0853, 0.0038, -0.0314)
C8: at (0.0824, 0.1204, 0.0448)
C9: at (0.0751, 0.2445, -0.0174)
C10: at (0.0700, 0.2532, -0.1561)
C11: at (0.0717, 0.1370, -0.2325)
C12: at (0.0790, 0.0130, -0.1704)
H13: at (-0.2897, -0.2245, 0.1026)
H14: at (-0.3126, -0.1428, 0.2555)
H15: at (0.1386, -0.1246, 0.1321)
H16: at (0.1436, -0.2032, -0.0282)
H17: at (0.0848, 0.1132, 0.1527)
H18: at (0.0734, 0.3344, 0.0425)
H19: at (0.0646, 0.3498, -0.2043)
H20: at (0.0678, 0.1430, -0.3404)
H21: at (0.0801, -0.0775, -0.2299)